Effects of one substituent, calculated (isolated molecules, 298.15 K, from a machine-learned potential, ±0.5 kcal/mol)

Bond dissociation enthalpy

substituent,molecule,product,bond dissociation enthalpy (kcal/mol)
aminomethyl,NCCCCCCO,[CH2]CN + [CH2]CCCO,91.4
methylsulfonyl,CS(=O)(=O)CCCCCO,[CH2]S(C)(=O)=O + [CH2]CCCO,93.4
4-pyridyl,OCCCCCc1ccncc1,[CH2]CCCO + [CH2]c1ccncc1,78.6
carboxymethyl,O=C(O)CCCCCCO,[CH2]CC(=O)O + [CH2]CCCO,89.4
bromo,OCCCCCBr,[CH2]CCCO + [CH2]Br,90.1
acetoxy,CC(=O)OCCCCCO,[CH2]OC(C)=O + [CH2]CCCO,91.6
H,CCCCCO,[CH3] + [CH2]CCCO,89.4
2-hydroxyethyl,OCCCCCCCO,[CH2]CCO + [CH2]CCCO,90.5
acetamido,CC(=O)NCCCCCO,[CH2]NC(C)=O + [CH2]CCCO,85.5
cyanomethyl,N#CCCCCCCO,[CH2]CC#N + [CH2]CCCO,91.5
methoxymethyl,COCCCCCCO,[CH2]COC + [CH2]CCCO,90.1
acetyl,CC(=O)CCCCCO,[CH2]C(C)=O + [CH2]CCCO,85.6

substituent,molecule,product,bond dissociation enthalpy (kcal/mol)
ethyl,CCc1ccc2cc(S)oc2c1,CCc1ccc2[c]c(S)oc2c1 + [H],120.4
methylthio,CSc1ccc2cc(S)oc2c1,CSc1ccc2[c]c(S)oc2c1 + [H],120.5
mercapto,Sc1ccc2cc(S)oc2c1,Sc1ccc2[c]c(S)oc2c1 + [H],120.6
acetoxy,CC(=O)Oc1ccc2cc(S)oc2c1,CC(=O)Oc1ccc2[c]c(S)oc2c1 + [H],120.6
acetyl,CC(=O)c1ccc2cc(S)oc2c1,CC(=O)c1ccc2[c]c(S)oc2c1 + [H],120.8
cyclopropyl,Sc1cc2ccc(C3CC3)cc2o1,Sc1[c]c2ccc(C3CC3)cc2o1 + [H],120.5
formyl,O=Cc1ccc2cc(S)oc2c1,O=Cc1ccc2[c]c(S)oc2c1 + [H],120.9
dimethylamino,CN(C)c1ccc2cc(S)oc2c1,CN(C)c1ccc2[c]c(S)oc2c1 + [H],121.9
amino,Nc1ccc2cc(S)oc2c1,Nc1ccc2[c]c(S)oc2c1 + [H],121.9
hydroxy,Oc1ccc2cc(S)oc2c1,Oc1ccc2[c]c(S)oc2c1 + [H],120.5
methoxy,COc1ccc2cc(S)oc2c1,COc1ccc2[c]c(S)oc2c1 + [H],120.5
phenyl,Sc1cc2ccc(-c3ccccc3)cc2o1,Sc1[c]c2ccc(-c3ccccc3)cc2o1 + [H],121.7

Oxidation of the C(=O)-H group with hydrogen peroxide with OO

substituent,molecule,product,reaction enthalpy (kcal/mol)
H,O=CCCc1ccco1,O=C(O)CCc1ccco1 + O,-88.5
2-oxopropyl,CC(=O)CC(C=O)Cc1ccco1,CC(=O)CC(Cc1ccco1)C(=O)O + O,-88.1
methylthio,CSC(C=O)Cc1ccco1,CSC(Cc1ccco1)C(=O)O + O,-86.9
allyl,C=CCC(C=O)Cc1ccco1,C=CCC(Cc1ccco1)C(=O)O + O,-88.0
formyl,O=CC(C=O)Cc1ccco1,O=CC(Cc1ccco1)C(=O)O + O,-89.1
silyl,O=CC([SiH3])Cc1ccco1,O=C(O)C([SiH3])Cc1ccco1 + O,-87.8
isopropyl,CC(C)C(C=O)Cc1ccco1,CC(C)C(Cc1ccco1)C(=O)O + O,-88.8
2-furyl,O=CC(Cc1ccco1)c1ccco1,O=C(O)C(Cc1ccco1)c1ccco1 + O,-87.3